Calculated proton affinities (isolated molecules, 298.15 K, from a machine-learned potential, ±3 kJ/mol):

**CC(=O)OCC(=O)Nc1cccc([N+](=O)[O-])c1**

ion formed: atom | proton affinity (kJ/mol)
- CC(=O)OCC(=[OH+])Nc1cccc([N+](=O)[O-])c1: O | 869.9

**CC(=O)NC1(NC(C)=O)CCCC(Cl)C1**

- CC(=O)NC1(NC(C)=[OH+])CCCC(Cl)C1: O | 939.1